Conformers of C(=C/[C@@]12CCNC[C@@H]1OC2)/[C@@H]1CCc2ccccc2C1, calculated (gas phase, atoms numbered as in the SMILES, hydrogens last, ±0.4 kJ/mol)

conformer,shape,energy above the lowest (kJ/mol)
1,C1-C2-C3-C4 79°; C2-C1-C11-C12 -122°,0.0
2,C1-C2-C3-C4 -70°; C2-C1-C11-C12 -120°,3.8
3,C1-C2-C3-C4 83°; C2-C1-C11-C12 -116°,5.2
4,C1-C2-C3-C4 175°; C2-C1-C11-C12 -110°,7.0
5,C1-C2-C3-C4 81°; C2-C1-C11-C12 -116°,9.2